Heats of reaction (calculated, gas phase, 298.15 K, ±0.5 to 1.1 kcal/mol):

reaction,type,ΔH (kcal/mol),Gibbs energy of reaction (kcal/mol)
NC(=O)C(N)(O)COC(F)(F)F + methane (C) ⇌ CC(N)(O)COC(F)(F)F + formamide (NC=O),exchange of groups with methane,8.1,5.3
NC(=O)C(N)(O)COC(F)(F)F ⇌ NC(=O)C(N)=COC(F)(F)F + water (O),loss of water,13.3,1.5
NC(=O)C(N)(O)COC(F)(F)F + chlorine (ClCl) ⇌ NC(=O)C(N)(O)C(Cl)OC(F)(F)F + hydrogen chloride (Cl),chlorination of a saturated carbon,-27.4,-26.4
NC(=O)C(N)(O)COC(F)(F)F + water (O) ⇌ ammonia (N) + NC(O)(COC(F)(F)F)C(=O)O,hydrolysis of the C(=O)-N bond,5.9,6.1
NC(=O)C(N)(O)COC(F)(F)F + methane (C) ⇌ CCOC(F)(F)F + NC(=O)C(N)O,exchange of groups with methane,4.5,1.6
SC1C=CNC=C1 + water (O) ⇌ OC1CC(S)C=CN1,addition of water to the C=C bond,-9.0,3.2
SC1C=CNC=C1 + hydrogen chloride (Cl) ⇌ SC1C=CNC(Cl)C1,addition of hydrogen chloride to the C=C bond,-11.4,-0.2
SC1C=CNC=C1 + hydrogen ([H][H]) ⇌ SC1C=CNCC1,hydrogenation of the C=C bond,-21.4,-12.3
SC1C=CNC=C1 + bromine (BrBr) ⇌ SC1C=CNC(Br)C1Br,addition of bromine to the C=C bond,-23.6,-11.8
SC1C=CNC=C1 + chlorine (ClCl) ⇌ SC1(Cl)C=CNC=C1 + hydrogen chloride (Cl),chlorination of a saturated carbon,-31.4,-30.8
SC1C=CNC=C1 + hydrogen bromide (Br) ⇌ SC1C=CNC(Br)C1,addition of hydrogen bromide to the C=C bond,-13.7,-2.6
SC1C=CNC=C1 + hydrogen bromide (Br) ⇌ SC1C=CNCC1Br,addition of hydrogen bromide to the C=C bond,-9.7,1.6
SC1C=CNC=C1 + water (O) ⇌ OC1CNC=CC1S,addition of water to the C=C bond,-4.9,7.1
CN(c1cncnc1)C1(O)CNc2cc[nH]c2C1F ⇌ CN(C1=CNc2cc[nH]c2C1F)c1cncnc1 + water (O),loss of water,1.5,-10.9
CN(c1cncnc1)C1(O)CNc2cc[nH]c2C1F + chlorine (ClCl) ⇌ CN(c1cncnc1)C1(O)C(Cl)Nc2cc[nH]c2C1F + hydrogen chloride (Cl),chlorination of a saturated carbon,-29.4,-28.9
CN(c1cncnc1)C1(O)CNc2cc[nH]c2C1F + chlorine (ClCl) ⇌ CN(c1cncnc1)C1(O)CNc2c(Cl)c[nH]c2C1F + hydrogen chloride (Cl),chlorination of the aromatic ring,-27.3,-26.9
CN(c1cncnc1)C1(O)CNc2cc[nH]c2C1F ⇌ CN(C1=C(F)c2[nH]ccc2NC1)c1cncnc1 + water (O),loss of water,14.3,1.8
CN(c1cncnc1)C1(O)CNc2cc[nH]c2C1F + chlorine (ClCl) ⇌ CN(c1cnc(Cl)nc1)C1(O)CNc2cc[nH]c2C1F + hydrogen chloride (Cl),chlorination of the aromatic ring,-29.8,-29.0
CN(c1cncnc1)C1(O)CNc2cc[nH]c2C1F + chlorine (ClCl) ⇌ CN(c1cncnc1)C1(O)CNc2cc[nH]c2C1(F)Cl + hydrogen chloride (Cl),chlorination of a saturated carbon,-27.7,-26.8
CN(c1cncnc1)C1(O)CNc2cc[nH]c2C1F + nitric acid (O[N+](=O)[O-]) ⇌ CN(c1cncnc1)C1(O)CNc2c([N+](=O)[O-])c[nH]c2C1F + water (O),nitration of the aromatic ring with nitric acid,-32.4,-30.7
CN(c1cncnc1)C1(O)CNc2cc[nH]c2C1F + nitric acid (O[N+](=O)[O-]) ⇌ CN(c1cnc([N+](=O)[O-])nc1)C1(O)CNc2cc[nH]c2C1F + water (O),nitration of the aromatic ring with nitric acid,-25.5,-24.1
NCC(=O)NCCO ⇌ C=CNC(=O)CN + water (O),loss of water,7.3,-4.2
NCC(=O)NCCO + chlorine (ClCl) ⇌ NCC(=O)NCC(O)Cl + hydrogen chloride (Cl),chlorination of a saturated carbon,-35.8,-34.7
NCC(=O)NCCO + methane (C) ⇌ CCNC(=O)CN + methanol (CO),exchange of groups with methane,7.9,5.1
NCC(=O)NCCO + methane (C) ⇌ CC(=O)NCCO + methylamine (CN),exchange of groups with methane,6.6,3.9
NCC(=O)NCCO + water (O) ⇌ glycine (NCC(=O)O) + ethanolamine (NCCO),hydrolysis of the C(=O)-N bond,7.9,5.9
NCC(=O)NCCO ⇌ NCC(=O)NCC=O + hydrogen ([H][H]),loss of hydrogen from the alcohol,19.2,9.9
NCC(=O)NCCO + chlorine (ClCl) ⇌ NCC(=O)NC(Cl)CO + hydrogen chloride (Cl),chlorination of a saturated carbon,-29.6,-28.7